# Computed electron affinities of radicals (gas phase, 298.15 K, from a machine-learned potential, ±0.6 kcal/mol)

radical: anion, electron affinity (kcal/mol)
- O=C([CH]Oc1ccccc1)NO: O=C([CH-]Oc1ccccc1)NO, 46.0
- [O]NC(=O)COc1ccccc1: O=C(COc1ccccc1)N[O-], 46.4
- CC(=O)c1cccc(S(=O)(=O)N[CH]C(N)=O)c1: CC(=O)c1cccc(S(=O)(=O)N[CH-]C(N)=O)c1, 54.9
- [CH2]C(=O)c1cccc(S(=O)(=O)NCC(N)=O)c1: [CH2-]C(=O)c1cccc(S(=O)(=O)NCC(N)=O)c1, 59.9
- O=C(COc1ccccc1)[N]O: O=C(COc1ccccc1)[N-]O, 65.0
- CC(=O)c1cccc(S(=O)(=O)[N]CC(N)=O)c1: CC(=O)c1cccc(S(=O)(=O)[N-]CC(N)=O)c1, 88.0
- CC(=O)c1cccc(S(=O)(=O)NCC([NH])=O)c1: CC(=O)c1cccc(S(=O)(=O)NCC([NH-])=O)c1, 88.6